## Calculated enthalpies of isomers (gas phase, 298.15 K)

### C7H15NO4 (±2 kJ/mol)

isomer: enthalpy above the lowest of these (kJ/mol)
COC(CO)(CNC(C)=O)OC: 0.0
COC(CCN)(CC(=O)O)OC: 5.6
COC(=O)CC(CN)(OC)OC: 36.5
COCC(CC(N)=O)(OC)OC: 45.0
COC(CN(C)C)(OC)C(=O)O: 59.9
COC(C[N+](=O)[O-])(OC)C(C)C: 296.4

### C7H10F3NO2 (±2 kJ/mol)

O=C1C[C@@H](C(F)(F)F)CCN1CO: 0.0
CC(=O)N[C@@H]1C[C@@H](C(F)(F)F)CO1: 18.8
CC(=O)N[C@@H]1CO[C@H](C(F)(F)F)C1: 35.0
O=C1C[C@@H](CO)CCN1C(F)(F)F: 40.8
CO[C@@H]1CCN(C(F)(F)F)C(=O)C1: 75.0

### C12H14O2S (±3 kJ/mol)

CSC/C=C/c1cccc(OC(C)=O)c1: 0.0
COC(=O)c1cc(SC)cc(C2CC2)c1: 31.4
C=C[C@@H](O/C=C\S)c1ccc(OC)cc1: 173.4
C=C[C@@H](S)OC/C=C\Oc1ccccc1: 180.3

### C15H20N2O2 (±1.2 kJ/mol)

CO[C@@H]1CCC[C@@H](/C=N/c2cccc(C(N)=O)c2)C1: 0.0
CO[C@@H]1CCC[C@H](/C=N/c2cccc(C(N)=O)c2)C1: 1.7
CO[C@@H]1CCC[C@H](/C=N\c2cccc(C(N)=O)c2)C1: 9.1
CO[C@@H]1CCC[C@@H](/C=N\c2cccc(C(N)=O)c2)C1: 18.0